Vibrations of CP(C)[C@@]1(C(C)(C)[Si](C)(C)C)C[C@@H](CN)[C@H](O)C1, C14H32NOPSi, calculated (gas phase, harmonic):

Vibrational wavenumbers, cm⁻¹: 52, 67, 73, 88, 114, 124, 143, 160, 170, 178, 184, 193, 198, 209, 220, 222, 226, 236, 243, 252, 254, 259, 273, 281, 298, 311, 314, 329, 336, 344, 360, 376, 392, 406, 478, 523, 541, 584, 616, 654, 673, 683, 689, 690, 694, 715, 732, 766, 770, 798, 812, 839, 857, 862, 869, 872, 876, 905, 914, 944, 955, 964, 983, 984, 1014, 1023, 1039, 1069, 1080, 1112, 1120, 1134, 1156, 1177, 1189, 1204, 1230, 1250, 1277, 1280, 1282, 1291, 1294, 1315, 1324, 1328, 1330, 1347, 1364, 1400, 1414, 1422, 1424, 1457, 1458, 1461, 1462, 1467, 1469, 1471, 1473, 1478, 1481, 1488, 1495, 1499, 1508, 1509, 1515, 1519, 1526, 1656, 2987, 2993, 3016, 3022, 3024, 3025, 3025, 3027, 3029, 3031, 3032, 3059, 3059, 3085, 3092, 3096, 3098, 3102, 3102, 3107, 3110, 3111, 3115, 3124, 3129, 3131, 3133, 3141, 3162, 3500, 3586, 3702
Zero-point energy: 279.3 kcal/mol
Entropy at 298.15 K (vibrations below 60 cm^-1 counted as 60): 657.2 J/(mol K)
Rotational constants (GHz): 0.504, 0.249, 0.217